## Heats of reaction (computed, gas phase, 298.15 K, machine-learned potential, ±4 kJ/mol)

reaction: type | heat of reaction (kJ/mol) | ΔG (kJ/mol)
C#Cc1cccc(OCNC(C)=O)c1 + O[N+](=O)[O-] → C#Cc1ccc([N+](=O)[O-])c(OCNC(C)=O)c1 + O: nitration of the aromatic ring with nitric acid | -104.3 | -98.9